A distorted molecule, calculated positions (nm), displacements from the relaxed shape (nm), forces (kJ/mol/nm, ±9) and work on the way back, half of force times distance (kJ/mol). Atoms in the order of the SMILES, hydrogens last

## O=C1OC[C@@H](F)[C@H]1C1CC1

19
positions, displacements, forces, work
O 0.2131 0.0640 -0.1278 -0.0030 -0.0007 0.0035 1491 -282 -660 3.3
C 0.1096 0.1045 -0.0892 -0.0007 0.0026 0.0014 -935 -506 754 -0.2
O 0.0594 0.2245 -0.1204 0.0027 0.0024 0.0047 -425 740 -363 0.5
C -0.0710 0.2412 -0.0626 0.0003 0.0020 0.0006 90 -1287 240 1.2
C -0.1163 0.0983 -0.0241 0.0001 -0.0020 -0.0014 -1269 831 1176 1.7
F -0.1799 0.0376 -0.1318 -0.0009 -0.0023 -0.0011 225 216 108 0.4
C 0.0140 0.0315 0.0040 -0.0013 0.0012 -0.0008 327 -852 50 0.7
C 0.0142 -0.1198 -0.0120 -0.0016 -0.0009 -0.0040 372 1583 1941 4.9
C -0.0239 -0.2001 0.1106 0.0024 0.0021 0.0007 -1892 -1373 -29 3.7
C 0.1154 -0.1942 0.0668 -0.0027 0.0034 -0.0010 1824 -1721 -618 5.1
H -0.1383 0.2845 -0.1330 0.0003 0.0003 0.0026 -255 327 -616 0.8
H -0.0615 0.3041 0.0236 -0.0007 0.0000 -0.0001 -44 288 504 0.0
H -0.1891 0.0959 0.0634 -0.0026 -0.0035 0.0029 860 108 -1126 2.9
H 0.0473 0.0566 0.1068 -0.0001 -0.0019 0.0010 -246 -59 -390 0.1
H -0.0115 -0.1570 -0.1060 0.0000 -0.0013 -0.0003 -391 -458 -1163 -0.5
H -0.0501 -0.1518 0.2042 0.0038 -0.0013 0.0035 -25 193 -304 0.7
H -0.0840 -0.2935 0.0929 -0.0017 -0.0014 0.0027 791 1030 193 1.1
H 0.1855 -0.1430 0.1314 -0.0017 -0.0003 0.0015 -29 197 -244 0.2
H 0.1595 -0.2856 0.0190 -0.0004 -0.0009 -0.0008 -468 1023 543 0.6

Sum of the work: 27.4 kJ/mol. Energy above the relaxed shape: 27.9 kJ/mol